Calculated bond lengths and angles (isolated molecules, atoms numbered as in the SMILES, hydrogens last)

NCCP(=O)(O)O

bond: length (Å)
- N1-C2: 1.474
- C2-C3: 1.528
- C3-P4: 1.802
- P4=O5: 1.462
- P4-O6: 1.571
- P4-O7: 1.590

angle: value (degrees)
- N1-C2-C3: 110.2
- C2-C3-P4: 110.8
- C3-P4-O5: 113.1
- C3-P4-O6: 103.5
- C3-P4-O7: 105.6
- O5-P4-O6: 118.0
- O5-P4-O7: 113.3
- O6-P4-O7: 102.0

O=P(O)(O)CB(O)O

bond: length (Å)
- O1=P2: 1.472
- P2-O3: 1.583
- P2-O4: 1.591
- P2-C5: 1.768
- C5-B6: 1.593
- B6-O7: 1.353
- B6-O8: 1.360

angle: value (degrees)
- O1-P2-O3: 115.6
- O1-P2-O4: 112.0
- O1-P2-C5: 114.3
- O3-P2-O4: 103.6
- O3-P2-C5: 102.0
- O4-P2-C5: 108.4
- P2-C5-B6: 112.1
- C5-B6-O7: 122.9
- C5-B6-O8: 117.1
- O7-B6-O8: 120.0

O=P(O)(O)CC(F)F

bond: length (Å)
- O1=P2: 1.459
- P2-O3: 1.579
- P2-O4: 1.587
- P2-C5: 1.796
- C5-C6: 1.506
- C6-F7: 1.355
- C6-F8: 1.366

angle: value (degrees)
- O1-P2-O3: 117.7
- O1-P2-O4: 114.6
- O1-P2-C5: 113.7
- O3-P2-O4: 101.6
- O3-P2-C5: 100.7
- O4-P2-C5: 106.8
- P2-C5-C6: 110.7
- C5-C6-F7: 109.9
- C5-C6-F8: 109.7
- F7-C6-F8: 106.9